Conformers, computed (isolated molecules, atoms numbered as in the SMILES, hydrogens last, machine-learned potential, ±0.004 eV)

**CC(=O)Nc1nnnc2ccccc12**

conformer: shape | energy above the lowest (eV)
1: C1-C2-N4-C5 0°; C2-N4-C5-N6 -1° | 0.000
2: C1-C2-N4-C5 -164°; C2-N4-C5-N6 131° | 0.006
3: C1-C2-N4-C5 -7°; C2-N4-C5-N6 -122° | 0.165
4: C1-C2-N4-C5 172°; C2-N4-C5-N6 -29° | 0.266

**CC(=O)Nc1nnncc1/N=C/c1cncnn1**

1: C1-C2-N4-C5 4°; C2-N4-C5-N6 1°; C9-C10-N11-C12 -42°; N11-C12-C13-C14 -1° | 0.000
2: C1-C2-N4-C5 176°; C2-N4-C5-N6 -133°; C9-C10-N11-C12 57°; N11-C12-C13-C14 -6° | 0.012
3: C1-C2-N4-C5 -172°; C2-N4-C5-N6 132°; C9-C10-N11-C12 -60°; N11-C12-C13-C14 4° | 0.018
4: C1-C2-N4-C5 171°; C2-N4-C5-N6 -130°; C9-C10-N11-C12 74°; N11-C12-C13-C14 -163° | 0.201
5: C1-C2-N4-C5 -4°; C2-N4-C5-N6 138°; C9-C10-N11-C12 -43°; N11-C12-C13-C14 -1° | 0.208

**CC(=O)Nc1nnnn1C(=O)CCC(=O)OCCN**

1: C1-C2-N4-C5 -4°; C2-N4-C5-N6 0°; N8-N9-C10-O11 -175°; N9-C10-C12-C13 -137°; C10-C12-C13-C14 66°; hydrogen bond N4-H···O11 2.01 Å | 0.000
2: C1-C2-N4-C5 1°; C2-N4-C5-N6 -8°; N8-N9-C10-O11 -168°; N9-C10-C12-C13 60°; C10-C12-C13-C14 59°; hydrogen bond N4-H···O11 2.03 Å | 0.109
3: C1-C2-N4-C5 0°; C2-N4-C5-N6 -4°; N8-N9-C10-O11 -169°; N9-C10-C12-C13 56°; C10-C12-C13-C14 42°; hydrogen bond N4-H···O11 2.04 Å | 0.127
4: C1-C2-N4-C5 0°; C2-N4-C5-N6 -4°; N8-N9-C10-O11 -170°; N9-C10-C12-C13 52°; C10-C12-C13-C14 38°; hydrogen bond N4-H···O11 2.03 Å | 0.129
5: C1-C2-N4-C5 176°; C2-N4-C5-N6 28°; N8-N9-C10-O11 161°; N9-C10-C12-C13 -46°; C10-C12-C13-C14 -35°; hydrogen bond N4-H···O11 2.06 Å | 0.193

**CC(=O)Nc1nnnn1[C@H](Cl)Sc1nc[nH]n1**

1: C1-C2-N4-C5 -19°; C2-N4-C5-N6 -17°; N8-N9-C10-Cl11 55°; N9-C10-S12-C13 -75°; C10-S12-C13-N14 -9°; hydrogen bond N4-H···N14 2.02 Å | 0.000
2: C1-C2-N4-C5 -22°; C2-N4-C5-N6 -10°; N8-N9-C10-Cl11 53°; N9-C10-S12-C13 -80°; C10-S12-C13-N14 177°; hydrogen bond N4-H···N17 1.97 Å | 0.023
3: C1-C2-N4-C5 9°; C2-N4-C5-N6 13°; N8-N9-C10-Cl11 -119°; N9-C10-S12-C13 -53°; C10-S12-C13-N14 -78° | 0.038
4: C1-C2-N4-C5 4°; C2-N4-C5-N6 -10°; N8-N9-C10-Cl11 -125°; N9-C10-S12-C13 -49°; C10-S12-C13-N14 87° | 0.041
5: C1-C2-N4-C5 22°; C2-N4-C5-N6 -23°; N8-N9-C10-Cl11 -130°; N9-C10-S12-C13 67°; C10-S12-C13-N14 -156°; hydrogen bond N4-H···N17 1.89 Å | 0.064

**CC(=O)Nc1nnnn1/C=N/O**

1: C1-C2-N4-C5 -1°; C2-N4-C5-N6 0°; N8-N9-C10-N11 -180°; C10-N11-O12-H18 180°; hydrogen bond N4-H···N11 2.11 Å | 0.000
2: C1-C2-N4-C5 -176°; C2-N4-C5-N6 129°; N8-N9-C10-N11 155°; C10-N11-O12-H18 -178° | 0.184
3: C1-C2-N4-C5 179°; C2-N4-C5-N6 0°; N8-N9-C10-N11 -180°; C10-N11-O12-H18 -180°; hydrogen bond N4-H···N11 2.08 Å | 0.191
4: C1-C2-N4-C5 164°; C2-N4-C5-N6 -129°; N8-N9-C10-N11 17°; C10-N11-O12-H18 -178° | 0.245

**CC(=O)Nc1nnnn1/C=N\O**

1: C1-C2-N4-C5 9°; C2-N4-C5-N6 10°; N8-N9-C10-N11 147°; C10-N11-O12-H18 -177°; hydrogen bond N4-H···O12 1.93 Å | 0.000
2: C1-C2-N4-C5 174°; C2-N4-C5-N6 -142°; N8-N9-C10-N11 -132°; C10-N11-O12-H18 176° | 0.048
3: C1-C2-N4-C5 166°; C2-N4-C5-N6 -127°; N8-N9-C10-N11 -4°; C10-N11-O12-H18 2°; hydrogen bond O12-H···N8 1.82 Å | 0.119
4: C1-C2-N4-C5 2°; C2-N4-C5-N6 -1°; N8-N9-C10-N11 0°; C10-N11-O12-H18 0°; hydrogen bond O12-H···N8 1.82 Å | 0.206